Reaction enthalpies from bond strengths (computed, gas phase, 298.15 K, bond dissociation enthalpies in kcal/mol, ±0.5 kcal/mol)

N#CCN1C=CC=CC1 + Br (hydrogen bromide) -> N#CCBr + C1=CCNC=C1
Broken: C-N in N#CCN1C=CC=CC1 52.2, Br-H in Br (hydrogen bromide) 87.2
Formed: C-Br in N#CCBr 58.0, N-H in C1=CCNC=C1 76.1
ΔH = 139.4 - 134.1 = 5.3 kcal/mol